**Calculated geometry (gas phase, Å, at the energy minimum)**

NS(=O)(=O)c1ccc(CCO)c2ccccc12, C12H13NO3S

Rotational constants (GHz): 0.703, 0.310, 0.238

30
C12H13NO3S
N 2.0283 -0.0333 -3.4988
S 2.7126 -0.3125 -2.0273
O 3.7979 0.5959 -1.8391
O 2.9139 -1.7244 -1.9513
C 1.4358 0.1626 -0.9027
C 1.7016 1.2383 -0.0974
C 0.7429 1.6782 0.8364
C -0.4757 1.0564 0.9580
C -1.4403 1.5286 2.0102
C -1.3696 0.6696 3.2730
O -0.1027 0.7452 3.8983
C -0.7708 -0.0696 0.1239
C -2.0149 -0.7451 0.2120
C -2.2945 -1.8272 -0.5814
C -1.3358 -2.2911 -1.5009
C -0.1229 -1.6623 -1.6173
C 0.1925 -0.5360 -0.8164
H 2.2019 -0.8128 -4.1181
H 2.3378 0.8452 -3.8901
H 2.6531 1.7410 -0.1846
H 0.9723 2.5264 1.4670
H -2.4640 1.5318 1.6343
H -1.1914 2.5531 2.2860
H -2.0847 1.0389 4.0051
H -1.6250 -0.3681 3.0408
H 0.5512 0.3936 3.2890
H -2.7564 -0.4016 0.9171
H -3.2493 -2.3264 -0.4980
H -1.5534 -3.1511 -2.1182
H 0.6095 -2.0433 -2.3095

NS(=O)(=O)c1ccc(CCO)c2cnoc12, C9H10N2O4S

Rotational constants (GHz): 1.017, 0.311, 0.262

26
C9H10N2O4S
N 1.5378 1.9212 -3.3379
S 2.1014 2.1192 -1.8168
O 2.0015 3.5070 -1.5021
O 3.3270 1.4032 -1.6931
C 0.9062 1.2769 -0.8442
C 0.2455 1.9174 0.1880
C -0.6798 1.2336 0.9934
C -0.9797 -0.1070 0.8002
C -1.9667 -0.8182 1.6806
C -1.3078 -1.6869 2.7388
O -0.6891 -2.7817 2.0791
C -0.3075 -0.7533 -0.2497
C -0.2981 -2.0656 -0.8245
N 0.5133 -2.1469 -1.8362
O 1.1067 -0.8756 -1.9920
C 0.6048 -0.0703 -1.0414
H 2.0776 1.2550 -3.8697
H 1.3814 2.8024 -3.8021
H 0.4515 2.9644 0.3586
H -1.1819 1.7785 1.7816
H -2.5921 -0.0798 2.1828
H -2.6227 -1.4518 1.0811
H -0.5708 -1.1004 3.2932
H -2.0685 -2.0414 3.4389
H -0.1484 -3.2582 2.7104
H -0.8417 -2.9419 -0.5168